Heats of reaction, calculated (gas phase, 298.15 K, ±3 kJ/mol):

reaction: type, reaction enthalpy (kJ/mol), Gibbs energy of reaction (kJ/mol), log10 K
CP(C)NC(C(=O)O)c1cccs1 + CO = COC(=O)C(NP(C)C)c1cccs1 + O: esterification with methanol, -23, -19, 3.3
CP(C)NC(C(=O)O)c1cccs1 + C = CC(=O)O + CP(C)NCc1cccs1: exchange of groups with methane, 8, -5, 0.8